Relaxed molecules, calculated positions (Å). Atoms in the order of the SMILES, hydrogens last

Positions:
C1 -1.979 0.355 -3.442
S2 -0.615 0.157 -2.294
O3 0.465 -0.558 -3.021
C4 -1.418 -1.090 -1.254
C5 -0.376 -1.742 -0.346
C6 0.274 -0.762 0.593
C7 1.494 -0.170 0.263
C8 2.081 0.764 1.106
C9 1.426 1.098 2.281
N10 2.038 2.087 3.177
O11 3.119 2.555 2.852
O12 1.426 2.385 4.192
C13 0.215 0.529 2.641
C14 -0.354 -0.403 1.787
H15 -1.668 1.088 -4.180
H16 -2.177 -0.602 -3.920
H17 -2.853 0.718 -2.903
H18 -2.198 -0.585 -0.682
H19 -1.865 -1.832 -1.917
H20 0.380 -2.207 -0.978
H21 -0.867 -2.532 0.224
H22 1.978 -0.435 -0.668
H23 3.022 1.232 0.867
H24 -0.254 0.815 3.570
H25 -1.296 -0.864 2.055

Bonds of each atom but hydrogen, with their lengths:
C1: S2 1.794, H15 1.086, H16 1.088, H17 1.089
S2: C1 1.794, O3 1.485, C4 1.811
O3: S2 1.485
C4: S2 1.811, C5 1.528, H18 1.091, H19 1.091
C5: C4 1.528, C6 1.505, H20 1.090, H21 1.091
C6: C5 1.505, C7 1.396, C14 1.396
C7: C6 1.396, C8 1.388, H22 1.082
C8: C7 1.388, C9 1.386, H23 1.078
C9: C8 1.386, N10 1.468, C13 1.386
N10: C9 1.468, O11 1.222, O12 1.222
O11: N10 1.222
O12: N10 1.222
C13: C9 1.386, C14 1.386, H24 1.079
C14: C6 1.396, C13 1.386, H25 1.082

Double bonds: S2=O3, N10=O11
Aromatic bonds: C6:C7, C6:C14, C7:C8, C8:C9, C9:C13, C13:C14

SMILES: C[S@](=O)CCc1ccc([N+](=O)[O-])cc1

---

Positions:
O1 2.337 -0.675 3.191
N2 1.665 -0.026 2.543
O3 1.180 -0.880 1.282
C4 0.151 -0.229 0.668
N5 -0.767 0.292 1.466
C6 -1.796 0.920 0.894
C7 -1.958 1.023 -0.480
C8 -0.990 0.461 -1.298
C9 0.109 -0.175 -0.732
C10 1.140 -0.736 -1.671
O11 1.028 -0.617 -2.861
O12 2.189 -1.367 -1.135
H13 -2.523 1.346 1.572
H14 -2.820 1.526 -0.893
H15 -1.050 0.507 -2.376
H16 2.108 -1.368 -0.169

Bonds of each atom but hydrogen, with their lengths:
O1: N2 1.137
N2: O1 1.137, O3 1.598
O3: N2 1.598, C4 1.364
C4: O3 1.364, N5 1.323, C9 1.402
N5: C4 1.323, C6 1.334
C6: N5 1.334, C7 1.387, H13 1.082
C7: C6 1.387, C8 1.386, H14 1.080
C8: C7 1.386, C9 1.390, H15 1.081
C9: C4 1.402, C8 1.390, C10 1.503
C10: C9 1.503, O11 1.201, O12 1.336
O11: C10 1.201
O12: C10 1.336, H16 0.969

Double bonds: O1=N2, C10=O11
Aromatic bonds: C4:N5, C4:C9, N5:C6, C6:C7, C7:C8, C8:C9

SMILES: O=NOc1ncccc1C(=O)O

---

Positions:
N1 -3.474 -1.634 -2.707
C2 -2.412 -1.175 -2.630
C3 -1.097 -0.632 -2.578
C4 -0.606 -0.055 -1.468
O5 -1.453 0.110 -0.415
C6 -0.916 0.205 0.861
C7 -1.100 1.386 1.561
C8 -0.621 1.481 2.863
C9 0.032 0.403 3.450
C10 0.196 -0.780 2.736
C11 -0.283 -0.887 1.437
C12 0.765 0.469 -1.322
C13 1.820 0.222 -2.361
C14 1.910 -0.480 -1.043
H15 -0.504 -0.674 -3.476
H16 -1.614 2.208 1.084
H17 -0.758 2.399 3.416
H18 0.402 0.480 4.462
H19 0.690 -1.626 3.194
H20 -0.178 -1.804 0.873
H21 0.812 1.415 -0.801
H22 2.503 1.035 -2.555
H23 1.564 -0.370 -3.225
H24 2.652 -0.162 -0.327
H25 1.671 -1.532 -1.029

Bonds of each atom but hydrogen, with their lengths:
N1: C2 1.160
C2: N1 1.160, C3 1.424
C3: C2 1.424, C4 1.344, H15 1.077
C4: C3 1.344, O5 1.361, C12 1.475
O5: C4 1.361, C6 1.388
C6: O5 1.388, C7 1.385, C11 1.387
C7: C6 1.385, C8 1.391, H16 1.080
C8: C7 1.391, C9 1.390, H17 1.080
C9: C8 1.390, C10 1.391, H18 1.080
C10: C9 1.391, C11 1.389, H19 1.081
C11: C6 1.387, C10 1.389, H20 1.082
C12: C4 1.475, C13 1.501, C14 1.513, H21 1.081
C13: C12 1.501, C14 1.496, H22 1.079, H23 1.078
C14: C12 1.513, C13 1.496, H24 1.079, H25 1.079

Double bond: C3=C4
Triple bond: N1#C2
Aromatic bonds: C6:C7, C6:C11, C7:C8, C8:C9, C9:C10, C10:C11

C3=C4 Z: C2 and O5 on the same side

SMILES: N#C/C=C(\Oc1ccccc1)C1CC1

---

Positions:
O1 -0.768 -0.729 0.393
C2 -0.047 0.200 0.111
C3 0.102 1.416 0.933
C4 -0.604 1.508 2.064
B5 -1.584 0.375 2.556
O6 -1.083 -0.545 3.430
O7 -2.898 0.492 2.209
O8 0.708 0.237 -0.998
C9 0.606 -0.922 -1.845
C10 1.515 -0.666 -3.017
O11 2.869 -0.558 -2.628
H12 0.775 2.183 0.578
H13 -0.488 2.409 2.658
H14 -1.703 -1.218 3.711
H15 -3.463 -0.214 2.525
H16 0.921 -1.800 -1.284
H17 -0.429 -1.049 -2.159
H18 1.186 0.232 -3.548
H19 1.454 -1.509 -3.703
H20 2.926 0.154 -1.986

Bonds of each atom but hydrogen, with their lengths:
O1: C2 1.209
C2: O1 1.209, C3 1.475, O8 1.342
C3: C2 1.475, C4 1.336, H12 1.080
C4: C3 1.336, B5 1.577, H13 1.085
B5: C4 1.577, O6 1.364, O7 1.364
O6: B5 1.364, H14 0.957
O7: B5 1.364, H15 0.958
O8: C2 1.342, C9 1.439
C9: O8 1.439, C10 1.505, H16 1.088, H17 1.089
C10: C9 1.505, O11 1.413, H18 1.094, H19 1.089
O11: C10 1.413, H20 0.960

Double bonds: O1=C2, C3=C4

C3=C4 Z: C2 and B5 on the same side

SMILES: O=C(/C=C\B(O)O)OCCO

---

Positions:
C1 -3.386 1.737 -2.741
C2 -1.917 1.550 -2.464
O3 -1.093 2.370 -2.809
C4 -1.532 0.272 -1.747
C5 -0.109 0.247 -1.214
C6 0.275 -1.160 -0.762
C7 1.700 -1.207 -0.220
C8 1.918 -0.199 0.896
O9 1.097 -0.545 2.040
C10 1.577 -1.506 2.847
C11 0.636 -1.766 3.986
O12 2.625 -2.075 2.669
C13 1.497 1.198 0.481
C14 0.072 1.231 -0.061
H15 -3.910 1.888 -1.796
H16 -3.805 0.843 -3.202
H17 -3.538 2.600 -3.382
H18 -1.685 -0.541 -2.467
H19 -2.251 0.089 -0.942
H20 0.559 0.550 -2.027
H21 -0.421 -1.486 0.015
H22 0.175 -1.861 -1.593
H23 1.955 -2.204 0.138
H24 2.403 -0.964 -1.022
H25 2.957 -0.217 1.220
H26 1.039 -2.554 4.612
H27 0.502 -0.856 4.566
H28 -0.337 -2.058 3.597
H29 1.605 1.875 1.328
H30 2.189 1.535 -0.295
H31 -0.171 2.241 -0.393
H32 -0.626 0.970 0.740

Bonds of each atom but hydrogen, with their lengths:
C1: C2 1.507, H15 1.091, H16 1.090, H17 1.086
C2: C1 1.507, O3 1.213, C4 1.515
O3: C2 1.213
C4: C2 1.515, C5 1.520, H18 1.097, H19 1.095
C5: C4 1.520, C6 1.527, C14 1.527, H20 1.095
C6: C5 1.527, C7 1.525, H21 1.093, H22 1.092
C7: C6 1.525, C8 1.520, H23 1.090, H24 1.094
C8: C7 1.520, O9 1.450, C13 1.517, H25 1.088
O9: C8 1.450, C10 1.344
C10: O9 1.344, C11 1.500, O12 1.206
C11: C10 1.500, H26 1.084, H27 1.087, H28 1.088
O12: C10 1.206
C13: C8 1.517, C14 1.525, H29 1.090, H30 1.093
C14: C5 1.527, C13 1.525, H31 1.091, H32 1.094

Double bonds: C2=O3, C10=O12

C8 [C@H]: H25, O9, C13 anticlockwise seen from C7

SMILES: CC(=O)C[C@@H]1CC[C@H](OC(C)=O)CC1

---

Positions:
C1 -1.043 -3.331 -2.672
C2 -0.415 -2.416 -1.935
C3 -0.130 -2.617 -0.484
O4 -0.800 -1.632 0.332
C5 -0.200 -0.437 0.410
O6 0.825 -0.173 -0.186
C7 -0.948 0.458 1.314
C8 -0.806 1.788 1.349
C9 0.101 2.630 0.510
C10 1.434 2.916 1.202
O11 2.159 1.745 1.501
H12 -1.217 -3.182 -3.728
H13 -1.393 -4.256 -2.235
H14 -0.065 -1.493 -2.375
H15 0.938 -2.558 -0.282
H16 -0.522 -3.569 -0.141
H17 -1.663 -0.032 1.959
H18 -1.413 2.318 2.075
H19 -0.385 3.586 0.310
H20 0.301 2.146 -0.445
H21 1.267 3.435 2.148
H22 2.017 3.581 0.557
H23 1.958 1.092 0.819

Bonds of each atom but hydrogen, with their lengths:
C1: C2 1.332, H12 1.081, H13 1.081
C2: C1 1.332, C3 1.492, H14 1.081
C3: C2 1.492, O4 1.444, H15 1.089, H16 1.085
O4: C3 1.444, C5 1.339
C5: O4 1.339, O6 1.215, C7 1.476
O6: C5 1.215
C7: C5 1.476, C8 1.338, H17 1.080
C8: C7 1.338, C9 1.495, H18 1.085
C9: C8 1.495, C10 1.529, H19 1.091, H20 1.089
C10: C9 1.529, O11 1.409, H21 1.092, H22 1.095
O11: C10 1.409, H23 0.965

Double bonds: C1=C2, C5=O6, C7=C8

C7=C8 Z: C5 and C9 on the same side

SMILES: C=CCOC(=O)/C=C\CCO

---

Positions:
C1 -2.455 0.978 0.505
P2 -1.178 0.017 -0.397
C3 -0.597 1.305 -1.567
C4 0.181 0.148 0.862
C5 1.443 -0.493 0.363
N6 2.398 0.278 -0.014
Si7 1.568 -2.382 0.289
H8 -3.299 1.164 -0.159
H9 -2.066 1.935 0.860
H10 -2.817 0.402 1.356
H11 -0.388 2.246 -1.057
H12 0.313 0.968 -2.059
H13 -1.359 1.467 -2.329
H14 0.375 1.196 1.101
H15 -0.175 -0.367 1.758
H16 3.197 -0.266 -0.340
H17 1.202 -2.954 1.600
H18 0.679 -2.942 -0.743
H19 2.974 -2.699 -0.029

Bonds of each atom but hydrogen, with their lengths:
C1: P2 1.835, H8 1.090, H9 1.092, H10 1.090
P2: C1 1.835, C3 1.835, C4 1.857
C3: P2 1.835, H11 1.091, H12 1.088, H13 1.090
C4: P2 1.857, C5 1.501, H14 1.092, H15 1.093
C5: C4 1.501, N6 1.284, Si7 1.895
N6: C5 1.284, H16 1.020
Si7: C5 1.895, H17 1.476, H18 1.473, H19 1.476

Double bond: C5=N6

SMILES: CP(C)CC(=N)[SiH3]

---

Positions:
C1 2.506 -0.340 -0.551
C2 1.039 -0.335 -0.950
C3 0.121 0.024 0.203
O4 0.314 -0.963 1.204
C5 -1.333 0.067 -0.263
C6 -2.260 0.723 0.719
F7 -2.228 0.130 1.928
F8 -1.945 2.010 0.918
F9 -3.530 0.688 0.304
H10 2.687 -1.062 0.240
H11 3.135 -0.594 -1.402
H12 2.811 0.642 -0.190
H13 0.870 0.380 -1.757
H14 0.746 -1.319 -1.324
H15 0.405 1.009 0.589
H16 -0.233 -0.748 1.962
H17 -1.416 0.635 -1.189
H18 -1.688 -0.947 -0.442

Bonds of each atom but hydrogen, with their lengths:
C1: C2 1.520, H10 1.086, H11 1.088, H12 1.090
C2: C1 1.520, C3 1.517, H13 1.091, H14 1.093
C3: C2 1.517, O4 1.419, C5 1.527, H15 1.095
O4: C3 1.419, H16 0.959
C5: C3 1.527, C6 1.501, H17 1.089, H18 1.089
C6: C5 1.501, F7 1.347, F8 1.340, F9 1.337
F7: C6 1.347
F8: C6 1.340
F9: C6 1.337

C3 [C@H]: H15, O4, C5 anticlockwise seen from C2

SMILES: CC[C@H](O)CC(F)(F)F